# Molecules in contact (calculated, gas phase, best geometry found, against the relaxed molecules far apart, from a machine-learned potential, ±0.1 kcal/mol)

| pair | interaction energy (kcal/mol) |
| --- | --- |
| OB(O)OCF with water (O) | -5.2 |
| NC(=O)CC=O with hydrogen sulfide (S) | -5.4 |
| benzene (c1ccccc1) with nitromethane (C[N+](=O)[O-]) | -5.1 |
| CSCOCN with OC=O | -10.6 |
| chloride ([Cl-]) with methane (C) | -3.2 |
| NS(=O)(=O)CCl with pyridine (c1ccncc1) | -9.4 |
| acetaldehyde (CC=O) with benzonitrile (N#Cc1ccccc1) | -5.7 |
| C/C(Br)=C/CN with tetrahydrofuran (C1CCOC1) | -6.5 |